Calculated positions (Å), a relaxed molecule. Atoms in the order of the SMILES, hydrogens last

# C#CC/C=C\O[C@@H](C=C)[C@H]1CO1

| atom | x (Å) | y (Å) | z (Å) |
| --- | --- | --- | --- |
| C1 | 3.14 | -3.11 | 1.45 |
| C2 | 2.34 | -2.79 | 0.61 |
| C3 | 1.35 | -2.40 | -0.40 |
| C4 | -0.02 | -2.28 | 0.19 |
| C5 | -0.75 | -1.17 | 0.15 |
| O6 | -0.31 | -0.04 | -0.48 |
| C7 | -1.00 | 1.15 | -0.14 |
| C8 | -0.58 | 1.71 | 1.19 |
| C9 | 0.39 | 1.19 | 1.95 |
| C10 | -0.73 | 2.13 | -1.24 |
| C11 | -1.68 | 2.31 | -2.34 |
| O12 | -1.61 | 3.25 | -1.26 |
| H13 | 3.85 | -3.38 | 2.19 |
| H14 | 1.36 | -3.14 | -1.20 |
| H15 | 1.64 | -1.45 | -0.84 |
| H16 | -0.45 | -3.15 | 0.68 |
| H17 | -1.73 | -1.10 | 0.60 |
| H18 | -2.08 | 0.95 | -0.12 |
| H19 | -1.11 | 2.60 | 1.49 |
| H20 | 0.65 | 1.66 | 2.89 |
| H21 | 0.92 | 0.30 | 1.66 |
| H22 | 0.32 | 2.36 | -1.40 |
| H23 | -1.33 | 2.68 | -3.29 |
| H24 | -2.58 | 1.70 | -2.35 |